Calculated isomers (gas phase, 298.15 K, ±1 kJ/mol)

C10H18N2O:

isomer: ΔH relative to the lowest isomer listed (kJ/mol)
C=C[C@@H]1CCO[C@H]2C[C@@H](N)NC[C@@H]12: 33
C=C[C@@H]1CCO[C@@H]2C[C@H](N)NC[C@@H]12: 0
C=C[C@@H]1CCO[C@H]2C[C@@H](N)NC[C@H]12: 12
C=C[C@@H]1CCO[C@@H]2C[C@@H](N)NC[C@@H]12: 10

C10H12FNS:

C/N=C(\Cc1ccc(F)cc1)SC: 0
C/N=C(/Cc1ccc(F)cc1)SC: 0

C8H15NOS2:

C=C[C@@H](S/C=C/[S@](C)=O)N(C)C: 0
C=C[C@@H](S/C=C/[S@@](C)=O)N(C)C: 3
C=C[C@@H](S/C=C\[S@@](C)=O)N(C)C: 9
C=C[C@@H](S/C=C\[S@](C)=O)N(C)C: 10

C5H2BrNO:

C#Cc1coc(Br)n1: 125
C#Cc1cc(Br)on1: 223
C#Cc1cc(Br)no1: 218
N#Cc1cocc1Br: 0
N#Cc1ccc(Br)o1: 5

C11H12BrN3O2S:

C=Cc1cc(Br)nc(/C(CN)=N\O)c1C(=O)SC: 6
C=Cc1cc(Br)nc(/C(CN)=N/O)c1C(=O)SC: 0

C10H9F3O2:

FC(F)(F)O[C@@H]1O[C@H]1Cc1ccccc1: 1
FC(F)(F)O[C@@H]1O[C@@H]1Cc1ccccc1: 0

C5H9BrO2S:

CC(=O)[C@@H](Br)C[S@@](C)=O: 0
CC(=O)[C@@H](Br)C[S@](C)=O: 3

C7H14BN5O4:

CC(C)(C)O/N=C(\B(O)O)c1nnc(NO)[nH]1: 0
CC(C)(C)O/N=C(/B(O)O)c1nnc(NO)[nH]1: 7